**Bonds broken and formed (computed, isolated molecules, 298.15 K, bond dissociation enthalpies in kJ/mol, from a machine-learned potential, ±2 kJ/mol)**

CCOC(=O)COS(=O)(=O)O + [H][H] -> COC(=O)COS(=O)(=O)O + C
Broken: C-C in CCOC(=O)COS(=O)(=O)O 385.8, H-H in [H][H] 435.4
Formed: C-H in COC(=O)COS(=O)(=O)O 422.4, C-H in C 438.0
ΔH = 821.2 - 860.4 = -39.2 kJ/mol